**Electron affinities of radicals (computed, gas phase, 298.15 K, ±2 kJ/mol)**

| radical | anion | electron affinity (kJ/mol) |
| --- | --- | --- |
| CN(C)C([O])C=CCO | CN(C)C([O-])C=CCO | 257.4 |
| CN(C)C=CC([O])F | CN(C)C=CC([O-])F | 249.1 |
| COC(=O)[C](O)C=Cc1ccc(C#N)cc1 | COC(=O)[C-](O)C=Cc1ccc(C#N)cc1 | 212.9 |
| COC(=O)C([O])C=Cc1ccc(C#N)cc1 | COC(=O)C([O-])C=Cc1ccc(C#N)cc1 | 284.8 |
| COC(=O)[C](O)C=Cc1ccncc1 | COC(=O)[C-](O)C=Cc1ccncc1 | 194.7 |
| COC(=O)C([O])C=Cc1ccncc1 | COC(=O)C([O-])C=Cc1ccncc1 | 276.2 |
| COC(=O)C=CC([O])Oc1ccccc1 | COC(=O)C=CC([O-])Oc1ccccc1 | 318.3 |
| COC(=O)C=C[C](O)S(C)(=O)=O | COC(=O)C=C[C-](O)S(C)(=O)=O | 213.3 |
| [CH2]S(=O)(=O)C(O)C=CC(=O)OC | [CH2-]S(=O)(=O)C(O)C=CC(=O)OC | 268.1 |